# Bond dissociation enthalpy by substituent, computed (gas phase, 298.15 K, ±2 kJ/mol)

{"substituent": "hydroxy", "molecule": "Oc1cccc(OCCc2ccccc2)c1", "product": "Oc1c[c]ccc1 + [O]CCc1ccccc1", "bond_dissociation_enthalpy_kj_per_mol": 428}
{"substituent": "chloro", "molecule": "Clc1cccc(OCCc2ccccc2)c1", "product": "Clc1c[c]ccc1 + [O]CCc1ccccc1", "bond_dissociation_enthalpy_kj_per_mol": 428}
{"substituent": "H", "molecule": "c1ccc(CCOc2ccccc2)cc1", "product": "[O]CCc1ccccc1 + [c]1ccccc1", "bond_dissociation_enthalpy_kj_per_mol": 427}
{"substituent": "acetyl", "molecule": "CC(=O)c1cccc(OCCc2ccccc2)c1", "product": "CC(=O)c1c[c]ccc1 + [O]CCc1ccccc1", "bond_dissociation_enthalpy_kj_per_mol": 430}
{"substituent": "amino", "molecule": "Nc1cccc(OCCc2ccccc2)c1", "product": "Nc1c[c]ccc1 + [O]CCc1ccccc1", "bond_dissociation_enthalpy_kj_per_mol": 427}
{"substituent": "dimethylamino", "molecule": "CN(C)c1cccc(OCCc2ccccc2)c1", "product": "CN(C)c1c[c]ccc1 + [O]CCc1ccccc1", "bond_dissociation_enthalpy_kj_per_mol": 426}
{"substituent": "hydroxymethyl", "molecule": "OCc1cccc(OCCc2ccccc2)c1", "product": "OCc1c[c]ccc1 + [O]CCc1ccccc1", "bond_dissociation_enthalpy_kj_per_mol": 430}
{"substituent": "carbamoyl", "molecule": "NC(=O)c1cccc(OCCc2ccccc2)c1", "product": "NC(=O)c1c[c]ccc1 + [O]CCc1ccccc1", "bond_dissociation_enthalpy_kj_per_mol": 433}
{"substituent": "isopropyl", "molecule": "CC(C)c1cccc(OCCc2ccccc2)c1", "product": "CC(C)c1c[c]ccc1 + [O]CCc1ccccc1", "bond_dissociation_enthalpy_kj_per_mol": 426}
{"substituent": "methyl", "molecule": "Cc1cccc(OCCc2ccccc2)c1", "product": "Cc1c[c]ccc1 + [O]CCc1ccccc1", "bond_dissociation_enthalpy_kj_per_mol": 426}
{"substituent": "methoxy", "molecule": "COc1cccc(OCCc2ccccc2)c1", "product": "COc1c[c]ccc1 + [O]CCc1ccccc1", "bond_dissociation_enthalpy_kj_per_mol": 427}
{"substituent": "vinyl", "molecule": "C=Cc1cccc(OCCc2ccccc2)c1", "product": "C=Cc1c[c]ccc1 + [O]CCc1ccccc1", "bond_dissociation_enthalpy_kj_per_mol": 427}
{"substituent": "mercapto", "molecule": "Sc1cccc(OCCc2ccccc2)c1", "product": "Sc1c[c]ccc1 + [O]CCc1ccccc1", "bond_dissociation_enthalpy_kj_per_mol": 427}
{"substituent": "ethynyl", "molecule": "C#Cc1cccc(OCCc2ccccc2)c1", "product": "C#Cc1c[c]ccc1 + [O]CCc1ccccc1", "bond_dissociation_enthalpy_kj_per_mol": 428}
{"substituent": "fluoro", "molecule": "Fc1cccc(OCCc2ccccc2)c1", "product": "Fc1c[c]ccc1 + [O]CCc1ccccc1", "bond_dissociation_enthalpy_kj_per_mol": 429}
{"substituent": "bromo", "molecule": "Brc1cccc(OCCc2ccccc2)c1", "product": "Brc1c[c]ccc1 + [O]CCc1ccccc1", "bond_dissociation_enthalpy_kj_per_mol": 428}
{"substituent": "cyano", "molecule": "N#Cc1cccc(OCCc2ccccc2)c1", "product": "N#Cc1c[c]ccc1 + [O]CCc1ccccc1", "bond_dissociation_enthalpy_kj_per_mol": 431}
{"substituent": "carboxy", "molecule": "O=C(O)c1cccc(OCCc2ccccc2)c1", "product": "O=C(O)c1c[c]ccc1 + [O]CCc1ccccc1", "bond_dissociation_enthalpy_kj_per_mol": 430}
{"substituent": "ethyl", "molecule": "CCc1cccc(OCCc2ccccc2)c1", "product": "CCc1c[c]ccc1 + [O]CCc1ccccc1", "bond_dissociation_enthalpy_kj_per_mol": 427}
{"substituent": "nitro", "molecule": "O=[N+]([O-])c1cccc(OCCc2ccccc2)c1", "product": "O=[N+]([O-])c1c[c]ccc1 + [O]CCc1ccccc1", "bond_dissociation_enthalpy_kj_per_mol": 432}
{"substituent": "aminomethyl", "molecule": "NCc1cccc(OCCc2ccccc2)c1", "product": "NCc1c[c]ccc1 + [O]CCc1ccccc1", "bond_dissociation_enthalpy_kj_per_mol": 429}
{"substituent": "cyclopropyl", "molecule": "c1ccc(CCOc2cccc(C3CC3)c2)cc1", "product": "[O]CCc1ccccc1 + [c]1cccc(C2CC2)c1", "bond_dissociation_enthalpy_kj_per_mol": 427}
{"substituent": "formyl", "molecule": "O=Cc1cccc(OCCc2ccccc2)c1", "product": "O=Cc1c[c]ccc1 + [O]CCc1ccccc1", "bond_dissociation_enthalpy_kj_per_mol": 431}
{"substituent": "methylthio", "molecule": "CSc1cccc(OCCc2ccccc2)c1", "product": "CSc1c[c]ccc1 + [O]CCc1ccccc1", "bond_dissociation_enthalpy_kj_per_mol": 426}

{"substituent": "acetyl", "molecule": "CC(=O)C(O)C(=O)OC[N+](=O)[O-]", "product": "CC(=O)C([O])C(=O)OC[N+](=O)[O-] + [H]", "bond_dissociation_enthalpy_kj_per_mol": 456}
{"substituent": "benzyl", "molecule": "O=C(OC[N+](=O)[O-])C(O)Cc1ccccc1", "product": "[O]C(Cc1ccccc1)C(=O)OC[N+](=O)[O-] + [H]", "bond_dissociation_enthalpy_kj_per_mol": 460}
{"substituent": "amino", "molecule": "NC(O)C(=O)OC[N+](=O)[O-]", "product": "NC([O])C(=O)OC[N+](=O)[O-] + [H]", "bond_dissociation_enthalpy_kj_per_mol": 457}
{"substituent": "acetoxy", "molecule": "CC(=O)OC(O)C(=O)OC[N+](=O)[O-]", "product": "CC(=O)OC([O])C(=O)OC[N+](=O)[O-] + [H]", "bond_dissociation_enthalpy_kj_per_mol": 458}
{"substituent": "methylthio", "molecule": "CSC(O)C(=O)OC[N+](=O)[O-]", "product": "CSC([O])C(=O)OC[N+](=O)[O-] + [H]", "bond_dissociation_enthalpy_kj_per_mol": 443}
{"substituent": "bromo", "molecule": "O=C(OC[N+](=O)[O-])C(O)Br", "product": "[O]C(Br)C(=O)OC[N+](=O)[O-] + [H]", "bond_dissociation_enthalpy_kj_per_mol": 468}
{"substituent": "cyano", "molecule": "N#CC(O)C(=O)OC[N+](=O)[O-]", "product": "N#CC([O])C(=O)OC[N+](=O)[O-] + [H]", "bond_dissociation_enthalpy_kj_per_mol": 469}
{"substituent": "ethyl", "molecule": "CCC(O)C(=O)OC[N+](=O)[O-]", "product": "CCC([O])C(=O)OC[N+](=O)[O-] + [H]", "bond_dissociation_enthalpy_kj_per_mol": 458}
{"substituent": "cyclopropyl", "molecule": "O=C(OC[N+](=O)[O-])C(O)C1CC1", "product": "[O]C(C(=O)OC[N+](=O)[O-])C1CC1 + [H]", "bond_dissociation_enthalpy_kj_per_mol": 461}
{"substituent": "methyl", "molecule": "CC(O)C(=O)OC[N+](=O)[O-]", "product": "CC([O])C(=O)OC[N+](=O)[O-] + [H]", "bond_dissociation_enthalpy_kj_per_mol": 459}
{"substituent": "isopropyl", "molecule": "CC(C)C(O)C(=O)OC[N+](=O)[O-]", "product": "CC(C)C([O])C(=O)OC[N+](=O)[O-] + [H]", "bond_dissociation_enthalpy_kj_per_mol": 458}
{"substituent": "acetamido", "molecule": "CC(=O)NC(O)C(=O)OC[N+](=O)[O-]", "product": "CC(=O)NC([O])C(=O)OC[N+](=O)[O-] + [H]", "bond_dissociation_enthalpy_kj_per_mol": 462}
{"substituent": "methoxycarbonyl", "molecule": "COC(=O)C(O)C(=O)OC[N+](=O)[O-]", "product": "COC(=O)C([O])C(=O)OC[N+](=O)[O-] + [H]", "bond_dissociation_enthalpy_kj_per_mol": 474}
{"substituent": "carbamoyl", "molecule": "NC(=O)C(O)C(=O)OC[N+](=O)[O-]", "product": "NC(=O)C([O])C(=O)OC[N+](=O)[O-] + [H]", "bond_dissociation_enthalpy_kj_per_mol": 462}
{"substituent": "vinyl", "molecule": "C=CC(O)C(=O)OC[N+](=O)[O-]", "product": "C=CC([O])C(=O)OC[N+](=O)[O-] + [H]", "bond_dissociation_enthalpy_kj_per_mol": 462}
{"substituent": "carboxy", "molecule": "O=C(O)C(O)C(=O)OC[N+](=O)[O-]", "product": "[O]C(C(=O)O)C(=O)OC[N+](=O)[O-] + [H]", "bond_dissociation_enthalpy_kj_per_mol": 467}
{"substituent": "methoxy", "molecule": "COC(O)C(=O)OC[N+](=O)[O-]", "product": "COC([O])C(=O)OC[N+](=O)[O-] + [H]", "bond_dissociation_enthalpy_kj_per_mol": 462}
{"substituent": "chloro", "molecule": "O=C(OC[N+](=O)[O-])C(O)Cl", "product": "[O]C(Cl)C(=O)OC[N+](=O)[O-] + [H]", "bond_dissociation_enthalpy_kj_per_mol": 469}
{"substituent": "fluoro", "molecule": "O=C(OC[N+](=O)[O-])C(O)F", "product": "[O]C(F)C(=O)OC[N+](=O)[O-] + [H]", "bond_dissociation_enthalpy_kj_per_mol": 457}
{"substituent": "trifluoromethyl", "molecule": "O=C(OC[N+](=O)[O-])C(O)C(F)(F)F", "product": "[O]C(C(=O)OC[N+](=O)[O-])C(F)(F)F + [H]", "bond_dissociation_enthalpy_kj_per_mol": 474}
{"substituent": "hydroxymethyl", "molecule": "O=C(OC[N+](=O)[O-])C(O)CO", "product": "[O]C(CO)C(=O)OC[N+](=O)[O-] + [H]", "bond_dissociation_enthalpy_kj_per_mol": 461}
{"substituent": "nitro", "molecule": "O=C(OC[N+](=O)[O-])C(O)[N+](=O)[O-]", "product": "[O]C(C(=O)OC[N+](=O)[O-])[N+](=O)[O-] + [H]", "bond_dissociation_enthalpy_kj_per_mol": 468}
{"substituent": "dimethylamino", "molecule": "CN(C)C(O)C(=O)OC[N+](=O)[O-]", "product": "CN(C)C([O])C(=O)OC[N+](=O)[O-] + [H]", "bond_dissociation_enthalpy_kj_per_mol": 457}
{"substituent": "hydroxy", "molecule": "O=C(OC[N+](=O)[O-])C(O)O", "product": "[O]C(O)C(=O)OC[N+](=O)[O-] + [H]", "bond_dissociation_enthalpy_kj_per_mol": 448}
{"substituent": "phenyl", "molecule": "O=C(OC[N+](=O)[O-])C(O)c1ccccc1", "product": "[O]C(C(=O)OC[N+](=O)[O-])c1ccccc1 + [H]", "bond_dissociation_enthalpy_kj_per_mol": 459}
{"substituent": "ethynyl", "molecule": "C#CC(O)C(=O)OC[N+](=O)[O-]", "product": "C#CC([O])C(=O)OC[N+](=O)[O-] + [H]", "bond_dissociation_enthalpy_kj_per_mol": 464}
{"substituent": "H", "molecule": "O=C(CO)OC[N+](=O)[O-]", "product": "[O]CC(=O)OC[N+](=O)[O-] + [H]", "bond_dissociation_enthalpy_kj_per_mol": 458}
{"substituent": "tert-butyl", "molecule": "CC(C)(C)C(O)C(=O)OC[N+](=O)[O-]", "product": "CC(C)(C)C([O])C(=O)OC[N+](=O)[O-] + [H]", "bond_dissociation_enthalpy_kj_per_mol": 457}
{"substituent": "mercapto", "molecule": "O=C(OC[N+](=O)[O-])C(O)S", "product": "[O]C(S)C(=O)OC[N+](=O)[O-] + [H]", "bond_dissociation_enthalpy_kj_per_mol": 446}
{"substituent": "formyl", "molecule": "O=CC(O)C(=O)OC[N+](=O)[O-]", "product": "[O]C(C=O)C(=O)OC[N+](=O)[O-] + [H]", "bond_dissociation_enthalpy_kj_per_mol": 462}
{"substituent": "aminomethyl", "molecule": "NCC(O)C(=O)OC[N+](=O)[O-]", "product": "NCC([O])C(=O)OC[N+](=O)[O-] + [H]", "bond_dissociation_enthalpy_kj_per_mol": 460}